**Conformers (calculated, gas phase, atoms numbered as in the SMILES, hydrogens last, machine-learned potential, ±0.4 kJ/mol)**

COC[Si@](C)(CCNc1ncno1)C1CC1

conformer: shape | ΔE (kJ/mol)
- 1: C1-O2-C3-Si4 -180°; O2-C3-Si4-C5 -177°; C3-Si4-C6-C7 -80°; Si4-C6-C7-N8 66°; C6-C7-N8-C9 165°; hydrogen bond N8-H···O2 1.85 Å | 0.0
- 2: C1-O2-C3-Si4 -180°; O2-C3-Si4-C5 76°; C3-Si4-C6-C7 -56°; Si4-C6-C7-N8 66°; C6-C7-N8-C9 -155°; hydrogen bond N8-H···O2 1.93 Å | 1.6
- 3: C1-O2-C3-Si4 179°; O2-C3-Si4-C5 89°; C3-Si4-C6-C7 -66°; Si4-C6-C7-N8 59°; C6-C7-N8-C9 -134°; hydrogen bond N8-H···O2 1.96 Å | 1.7
- 4: C1-O2-C3-Si4 -179°; O2-C3-Si4-C5 -176°; C3-Si4-C6-C7 -62°; Si4-C6-C7-N8 -179°; C6-C7-N8-C9 -71° | 12.6
- 5: C1-O2-C3-Si4 -180°; O2-C3-Si4-C5 70°; C3-Si4-C6-C7 -55°; Si4-C6-C7-N8 -179°; C6-C7-N8-C9 175° | 13.8

COC[Si@](C)(CN(O)/C=C/c1ccccc1)N(O)c1nnon1

- 1: C1-O2-C3-Si4 164°; O2-C3-Si4-C5 162°; C3-Si4-C6-N7 -36°; Si4-C6-N7-O8 -43°; C6-N7-O8-H34 102°; hydrogen bond O8-H···O2 1.79 Å | 0.0
- 2: C1-O2-C3-Si4 175°; O2-C3-Si4-C5 54°; C3-Si4-C6-N7 -89°; Si4-C6-N7-O8 61°; C6-N7-O8-H34 -114°; hydrogen bond O8-H···O18 2.17 Å | 2.1
- 3: C1-O2-C3-Si4 174°; O2-C3-Si4-C5 60°; C3-Si4-C6-N7 -71°; Si4-C6-N7-O8 68°; C6-N7-O8-H34 -111°; hydrogen bond O8-H···N20 2.09 Å | 3.6
- 4: C1-O2-C3-Si4 -178°; O2-C3-Si4-C5 159°; C3-Si4-C6-N7 -165°; Si4-C6-N7-O8 -62°; C6-N7-O8-H34 113°; hydrogen bond O8-H···N23 2.05 Å | 6.4
- 5: C1-O2-C3-Si4 178°; O2-C3-Si4-C5 159°; C3-Si4-C6-N7 -171°; Si4-C6-N7-O8 -59°; C6-N7-O8-H34 107°; hydrogen bond O8-H···N20 2.06 Å | 8.2

COC[Si@](C)(CN(O)/C=C\c1ccccc1)N(O)c1nnon1

- 1: C1-O2-C3-Si4 176°; O2-C3-Si4-C5 -69°; C3-Si4-C6-N7 -159°; Si4-C6-N7-O8 -70°; C6-N7-O8-H34 113°; hydrogen bond O8-H···N20 2.09 Å; hydrogen bond O18-H···O2 1.98 Å | 0.0
- 2: C1-O2-C3-Si4 179°; O2-C3-Si4-C5 64°; C3-Si4-C6-N7 -176°; Si4-C6-N7-O8 -162°; C6-N7-O8-H34 140° | 4.4
- 3: C1-O2-C3-Si4 -174°; O2-C3-Si4-C5 60°; C3-Si4-C6-N7 53°; Si4-C6-N7-O8 -74°; C6-N7-O8-H34 95°; hydrogen bond O8-H···O2 1.86 Å | 12.6
- 4: C1-O2-C3-Si4 178°; O2-C3-Si4-C5 -157°; C3-Si4-C6-N7 -162°; Si4-C6-N7-O8 -63°; C6-N7-O8-H34 120°; hydrogen bond O8-H···N23 2.20 Å; hydrogen bond O18-H···O2 1.91 Å | 16.6
- 5: C1-O2-C3-Si4 103°; O2-C3-Si4-C5 58°; C3-Si4-C6-N7 -162°; Si4-C6-N7-O8 -70°; C6-N7-O8-H34 113°; hydrogen bond O8-H···N20 2.11 Å | 18.7

COCc1[nH]c(Br)c(C(C)C)c1C#N

- 1: C1-O2-C3-C4 71°; O2-C3-C4-N5 46°; C6-C8-C9-C10 117° | 0.0
- 2: C1-O2-C3-C4 176°; O2-C3-C4-N5 -24°; C6-C8-C9-C10 117° | 1.3
- 3: C1-O2-C3-C4 180°; O2-C3-C4-N5 0°; C6-C8-C9-C10 118° | 1.4
- 4: C1-O2-C3-C4 -180°; O2-C3-C4-N5 1°; C6-C8-C9-C10 -63° | 6.0